Conformers of O=C(O)N(S)c1ccc(C(F)(F)F)cc1, calculated (isolated molecules, atoms numbered as in the SMILES, hydrogens last, ±0.1 kcal/mol):

conformer: shape | relative energy (kcal/mol)
1: O1-C2-O3-H16 2°; O1-C2-N4-S5 -175°; C2-N4-S5-H17 -95°; C2-N4-C6-C7 50°; C8-C9-C10-F11 -71° | 0.00
2: O1-C2-O3-H16 -179°; O1-C2-N4-S5 -174°; C2-N4-S5-H17 85°; C2-N4-C6-C7 -133°; C8-C9-C10-F11 136° | 1.42
3: O1-C2-O3-H16 175°; O1-C2-N4-S5 -8°; C2-N4-S5-H17 84°; C2-N4-C6-C7 -52°; C8-C9-C10-F11 -25° | 4.66
4: O1-C2-O3-H16 -176°; O1-C2-N4-S5 7°; C2-N4-S5-H17 -84°; C2-N4-C6-C7 -127°; C8-C9-C10-F11 24° | 4.70